Relaxed molecules: calculated positions (Å); atoms in the order of the SMILES, hydrogens last

atom x y z
C1 -3.48 -3.98 -2.48
C2 -2.52 -3.52 -1.91
C3 -1.36 -2.91 -1.24
O4 -0.36 -3.89 -1.09
C5 -0.85 -1.73 -2.04
C6 -0.08 -0.75 -1.55
C7 0.41 -0.73 -0.15
O8 0.58 -1.77 0.48
C9 0.71 0.58 0.47
C10 1.40 0.60 1.69
C11 1.68 1.80 2.32
C12 1.27 3.01 1.76
N13 1.60 4.21 2.36
C14 0.57 2.99 0.54
C15 0.30 1.79 -0.09
H16 -4.32 -4.40 -2.97
H17 -1.69 -2.56 -0.26
H18 0.28 -3.47 -0.50
H19 -1.13 -1.69 -3.09
H20 0.23 0.05 -2.20
H21 1.70 -0.34 2.13
H22 2.22 1.80 3.26
H23 1.02 5.00 2.12
H24 1.80 4.16 3.34
H25 0.25 3.93 0.10
H26 -0.25 1.81 -1.02

Bonds of each atom but hydrogen, with their lengths:
C1: C2 1.21, H16 1.06
C2: C1 1.21, C3 1.47
C3: C2 1.47, O4 1.41, C5 1.51, H17 1.09
O4: C3 1.41, H18 0.97
C5: C3 1.51, C6 1.34, H19 1.09
C6: C5 1.34, C7 1.48, H20 1.08
C7: C6 1.48, O8 1.23, C9 1.48
O8: C7 1.23
C9: C7 1.48, C10 1.40, C15 1.39
C10: C9 1.40, C11 1.38, H21 1.08
C11: C10 1.38, C12 1.39, H22 1.08
C12: C11 1.39, N13 1.38, C14 1.41
N13: C12 1.38, H23 1.01, H24 1.00
C14: C12 1.41, C15 1.38, H25 1.09
C15: C9 1.39, C14 1.38, H26 1.08

Double bonds: C5=C6, C7=O8
Triple bond: C1#C2
Aromatic bonds: C9:C10, C9:C15, C10:C11, C11:C12, C12:C14, C14:C15

SMILES: C#C[C@@H](O)/C=C\C(=O)c1ccc(N)cc1


atom x y z
N1 2.50 4.08 -1.81
C2 1.44 3.69 -1.55
C3 0.11 3.17 -1.22
C4 0.10 1.67 -1.22
C5 -0.19 0.91 -0.15
C6 -0.22 -0.57 -0.27
C7 0.66 -1.24 -1.12
C8 0.60 -2.62 -1.26
C9 -0.34 -3.32 -0.53
N10 -0.41 -4.78 -0.66
O11 0.37 -5.31 -1.45
O12 -1.24 -5.38 0.01
C13 -1.22 -2.69 0.34
C14 -1.15 -1.31 0.46
C15 -0.53 1.49 1.19
C16 0.48 2.34 1.92
C17 0.15 0.97 2.42
H18 -0.18 3.57 -0.25
H19 -0.59 3.55 -1.96
H20 0.31 1.19 -2.16
H21 1.41 -0.69 -1.67
H22 1.28 -3.16 -1.91
H23 -1.94 -3.28 0.89
H24 -1.82 -0.81 1.14
H25 -1.57 1.79 1.31
H26 0.11 3.19 2.48
H27 1.44 2.48 1.44
H28 -0.44 0.88 3.32
H29 0.89 0.20 2.28

Bonds of each atom but hydrogen, with their lengths:
N1: C2 1.16
C2: N1 1.16, C3 1.47
C3: C2 1.47, C4 1.50, H18 1.09, H19 1.09
C4: C3 1.50, C5 1.34, H20 1.08
C5: C4 1.34, C6 1.49, C15 1.50
C6: C5 1.49, C7 1.39, C14 1.39
C7: C6 1.39, C8 1.39, H21 1.08
C8: C7 1.39, C9 1.38, H22 1.08
C9: C8 1.38, N10 1.47, C13 1.39
N10: C9 1.47, O11 1.23, O12 1.22
O11: N10 1.23
O12: N10 1.22
C13: C9 1.39, C14 1.39, H23 1.08
C14: C6 1.39, C13 1.39, H24 1.08
C15: C5 1.50, C16 1.51, C17 1.50, H25 1.09
C16: C15 1.51, C17 1.50, H26 1.08, H27 1.08
C17: C15 1.50, C16 1.50, H28 1.08, H29 1.08

Double bonds: C4=C5, N10=O11
Triple bond: N1#C2
Aromatic bonds: C6:C7, C6:C14, C7:C8, C8:C9, C9:C13, C13:C14

SMILES: N#CC/C=C(/c1ccc([N+](=O)[O-])cc1)C1CC1